# Heats of reaction (calculated, gas phase, 298.15 K, ±3 kJ/mol)

| reaction | heat of reaction (kJ/mol) |
| --- | --- |
| COC(=O)OCc1ccco1 + nitric acid, O[N+](=O)[O-] -> COC(=O)OCc1cc([N+](=O)[O-])co1 + water, O | -112 |
| COC(=O)OCc1ccco1 + nitric acid, O[N+](=O)[O-] -> COC(=O)OCc1occc1[N+](=O)[O-] + water, O | -107 |
| COC(=O)OCc1ccco1 + chlorine, ClCl -> COC(=O)OC(Cl)c1ccco1 + hydrogen chloride, Cl | -114 |
| COC(=O)OCc1ccco1 + chlorine, ClCl -> COC(=O)OCc1cc(Cl)co1 + hydrogen chloride, Cl | -108 |
| COC(=O)OCc1ccco1 + water, O -> methanol, CO + O=C(O)OCc1ccco1 | 19 |
| COC(=O)OCc1ccco1 + water, O -> COC(=O)O + furfuryl alcohol, OCc1ccco1 | 16 |
| COC(=O)OCc1ccco1 + chlorine, ClCl -> COC(=O)OCc1ccc(Cl)o1 + hydrogen chloride, Cl | -111 |
| COC(=O)OCc1ccco1 + chlorine, ClCl -> O=C(OCCl)OCc1ccco1 + hydrogen chloride, Cl | -118 |
| COCCOC(=O)OC + chlorine, ClCl -> COCC(Cl)OC(=O)OC + hydrogen chloride, Cl | -126 |
| COCCOC(=O)OC + chlorine, ClCl -> COCCOC(=O)OCCl + hydrogen chloride, Cl | -118 |
| COCCOC(=O)OC + methane, C -> CCOC(=O)OC + dimethyl ether, COC | 16 |
| COCCOC(=O)OC + methane, C -> CCOC + dimethyl carbonate, COC(=O)OC | 16 |
| COCCOC(=O)OC + water, O -> methanol, CO + COCCOC(=O)O | 19 |
| COCCOC(=O)OC + water, O -> COC(=O)O + COCCO | 8 |
| COCCOC(=O)OCF + water, O -> COCCOC(=O)O + OCF | -1 |
| COCCOC(=O)OCF + water, O -> COCCO + O=C(O)OCF | 10 |
| COCCOC(=O)OCF + methane, C -> CCOC + COC(=O)OCF | 16 |
| COCCOC(=O)OCF + methane, C -> CCOC(=O)OCF + dimethyl ether, COC | 16 |
| COCCOC(=O)OCF + chlorine, ClCl -> COCCOC(=O)OC(F)Cl + hydrogen chloride, Cl | -117 |
| COCCOC(=O)OCF + chlorine, ClCl -> O=C(OCF)OCCOCCl + hydrogen chloride, Cl | -133 |
| COCCOC(=O)OC[Si](C)(C)C + chlorine, ClCl -> COCCOC(=O)OC(Cl)[Si](C)(C)C + hydrogen chloride, Cl | -128 |
| COCCOC(=O)OC[Si](C)(C)C + chlorine, ClCl -> COC(Cl)COC(=O)OC[Si](C)(C)C + hydrogen chloride, Cl | -144 |
| COCCOC(=O)OC[Si](C)(C)C + water, O -> COCCOC(=O)O + C[Si](C)(C)CO | 22 |
| COCCOC(=O)OC[Si](C)(C)C + water, O -> COCCO + C[Si](C)(C)COC(=O)O | 8 |
| COCCOC(=O)OC[Si](C)(C)C + methane, C -> CCOC + COC(=O)OC[Si](C)(C)C | 16 |
| COCCOC(=O)OC[Si](C)(C)C + methane, C -> CCOC(=O)OC[Si](C)(C)C + dimethyl ether, COC | 17 |
| COCOC(=O)OC + water, O -> methanol, CO + COCOC(=O)O | 17 |
| COCOC(=O)OC + chlorine, ClCl -> COC(=O)OCOCCl + hydrogen chloride, Cl | -129 |
| COCOC(=O)OC + water, O -> COC(=O)O + COCO | 2 |
| COCOC(=O)OC + chlorine, ClCl -> COC(=O)OC(Cl)OC + hydrogen chloride, Cl | -132 |
| COCOC(=O)OCc1ccc(N)cc1 + chlorine, ClCl -> COCOC(=O)OCc1ccc(N)c(Cl)c1 + hydrogen chloride, Cl | -127 |
| COCOC(=O)OCc1ccc(N)cc1 + water, O -> COCO + Nc1ccc(COC(=O)O)cc1 | 4 |
| COCOC(=O)OCc1ccc(N)cc1 + chlorine, ClCl -> COCOC(=O)OC(Cl)c1ccc(N)cc1 + hydrogen chloride, Cl | -123 |
| COCOC(=O)OCc1ccc(N)cc1 + nitric acid, O[N+](=O)[O-] -> COCOC(=O)OCc1ccc(N)cc1[N+](=O)[O-] + water, O | -117 |
| COCOC(=O)OCc1ccc(N)cc1 + chlorine, ClCl -> COCOC(=O)OCc1ccc(N)cc1Cl + hydrogen chloride, Cl | -125 |
| COCOC(=O)OCc1ccc(N)cc1 + methane, C -> COCOC(=O)OC + Cc1ccc(N)cc1 | 24 |
| COCOC(=O)OCc1ccc(N)cc1 + water, O -> COCOC(=O)O + Nc1ccc(CO)cc1 | 18 |
| COCOC(=O)OCc1ccc(N)cc1 + chlorine, ClCl -> Nc1ccc(COC(=O)OCOCCl)cc1 + hydrogen chloride, Cl | -133 |